Electron affinities of radicals, computed (isolated molecules, 298.15 K, ±2 kJ/mol)

| radical | anion | electron affinity (kJ/mol) |
| --- | --- | --- |
| [CH2]C(=O)Nc1cc(CN)ccn1 | [CH2-]C(=O)Nc1cc(CN)ccn1 | 194 |
| CC(=O)[N]c1cc(CN)ccn1 | CC(=O)[N-]c1cc(CN)ccn1 | 287 |
| CC(=O)Nc1cc(C[NH])ccn1 | CC(=O)Nc1cc(C[NH-])ccn1 | 126 |
| CCOc1ccc2ccnc(C(C)(C)C[N]O)c2c1 | CCOc1ccc2ccnc(C(C)(C)C[N-]O)c2c1 | 59 |
| CCOc1ccc2ccnc(C(C)(C)CN[O])c2c1 | CCOc1ccc2ccnc(C(C)(C)CN[O-])c2c1 | 77 |